## Geometry, calculated (isolated molecules, Å, at the energy minimum)

### C=C[C@H](OC/C=C\CC(=O)O)[C@@H]1CO1, C10H14O4

28
C=C[C@H](OC/C=C\CC(=O)O)[C@@H]1CO1
C -1.2528 0.6851 3.1426
C -1.8495 0.8065 1.9593
C -1.1644 0.5104 0.6627
O -1.4036 1.6224 -0.1923
C -0.5431 1.6682 -1.3307
C 0.8642 1.9757 -0.9209
C 1.9260 1.1770 -1.0457
C 1.9454 -0.1828 -1.6700
C 2.1021 -1.2803 -0.6502
O 2.0449 -1.1565 0.5464
O 2.3168 -2.4694 -1.2449
C -1.7145 -0.7571 0.0608
C -1.1355 -2.0506 0.4064
O -0.8674 -1.4523 -0.8688
H -1.7813 0.8874 4.0626
H -0.2159 0.3835 3.2161
H -2.8839 1.1230 1.8887
H -0.0916 0.3721 0.8311
H -0.9409 2.4744 -1.9446
H -0.6113 0.7404 -1.8989
H 0.9962 2.9313 -0.4268
H 2.8732 1.5237 -0.6503
H 1.0323 -0.4099 -2.2157
H 2.7682 -0.2747 -2.3808
H 2.3782 -3.1209 -0.5354
H -2.7548 -0.7137 -0.2448
H -0.2835 -2.0753 1.0750
H -1.7534 -2.9376 0.3690

Rotational constants (GHz): 0.895, 0.549, 0.456

### C=C[C@H](OC/C=C/CC(=O)O)N(C)C, C10H17NO3

31
C=C[C@H](OC/C=C/CC(=O)O)N(C)C
C 0.1779 -2.5045 -0.4220
C 1.1567 -1.6513 -0.7179
C 1.2425 -0.2840 -0.1069
O 1.2101 0.7251 -1.1342
C -0.0098 0.7886 -1.8563
C -1.1606 1.1958 -0.9893
C -2.2180 0.4162 -0.7739
C -3.3593 0.7784 0.1176
C -3.5079 -0.1967 1.2576
O -2.8204 -1.1643 1.4521
O -4.5336 0.1419 2.0640
N 2.4195 -0.0992 0.6890
C 3.6689 -0.1824 -0.0525
C 2.3625 1.1319 1.4607
H 0.1340 -3.4840 -0.8770
H -0.5991 -2.2453 0.2870
H 1.9118 -1.9145 -1.4489
H 0.3809 -0.1465 0.5527
H -0.2312 -0.1707 -2.3334
H 0.1633 1.5288 -2.6367
H -1.0844 2.1622 -0.4998
H -2.2566 -0.5623 -1.2400
H -3.2366 1.7764 0.5395
H -4.3088 0.7851 -0.4225
H -4.5609 -0.5235 2.7629
H 3.7350 -1.1321 -0.5770
H 3.7851 0.6307 -0.7774
H 4.4937 -0.1363 0.6570
H 1.4327 1.1608 2.0274
H 2.4195 2.0291 0.8334
H 3.1930 1.1468 2.1650

Rotational constants (GHz): 1.082, 0.330, 0.321

### C=C[C@H](OC/C=C\CC(=O)O)S(C)(=O)=O, C9H14O5S

29
C=C[C@H](OC/C=C\CC(=O)O)S(C)(=O)=O
C -2.2916 -1.3782 -1.3693
C -2.3158 -0.0549 -1.2432
C -1.1157 0.7452 -0.8420
O 0.0085 -0.0554 -0.6471
C 1.2071 0.4851 -1.1875
C 2.3647 -0.4467 -1.0381
C 2.5072 -1.5348 -0.2794
C 1.5053 -2.1641 0.6469
C 0.8160 -1.1939 1.5729
O 1.2993 -0.1650 1.9797
O -0.3982 -1.6292 1.9119
S -1.5897 1.6569 0.6775
C -0.1514 2.5603 1.1447
O -2.6079 2.5794 0.2628
O -1.8771 0.7189 1.7289
H -3.1816 -1.9164 -1.6579
H -1.3890 -1.9404 -1.1842
H -3.2203 0.5150 -1.4071
H -0.9253 1.5430 -1.5687
H 1.0539 0.6911 -2.2526
H 1.4516 1.4352 -0.7002
H 3.2141 -0.1504 -1.6430
H 3.4615 -2.0402 -0.3490
H 0.7397 -2.7058 0.0942
H 2.0077 -2.8979 1.2791
H -0.8766 -0.8815 2.3078
H 0.1376 3.2182 0.3292
H -0.4628 3.1488 2.0058
H 0.6287 1.8576 1.4280

Rotational constants (GHz): 0.811, 0.442, 0.420

### C=C[C@H](OC/C=C/CC(=O)O)c1ccc(Cl)cc1, C14H15ClO3

33
C=C[C@H](OC/C=C/CC(=O)O)c1ccc(Cl)cc1
C 2.4230 -1.7772 2.1148
C 2.0226 -1.3971 0.9037
C 0.7020 -0.7371 0.6087
O -0.0148 -0.4484 1.8027
C 0.3099 0.8325 2.3370
C -0.3491 1.9061 1.5312
C 0.3166 2.7310 0.7253
C -0.3443 3.7100 -0.1884
C -0.1830 3.3168 -1.6357
O 0.3267 2.3040 -2.0394
O -0.6981 4.2504 -2.4578
C -0.1671 -1.6063 -0.2665
C -0.5553 -1.1665 -1.5276
C -1.3618 -1.9611 -2.3380
C -1.7822 -3.1946 -1.8656
Cl -2.7932 -4.1887 -2.8635
C -1.4094 -3.6510 -0.6064
C -0.5956 -2.8536 0.1856
H 1.7959 -1.6181 2.9808
H 3.3795 -2.2575 2.2587
H 2.6543 -1.5690 0.0393
H 0.8881 0.1907 0.0575
H -0.0588 0.8221 3.3614
H 1.3943 0.9764 2.3594
H -1.4336 1.9312 1.5572
H 1.3990 2.6736 0.6814
H 0.0578 4.7182 -0.0759
H -1.4141 3.7769 0.0143
H -0.5711 3.9237 -3.3575
H -0.2322 -0.1946 -1.8792
H -1.6652 -1.6278 -3.3193
H -1.7500 -4.6162 -0.2624
H -0.2910 -3.1987 1.1643

Rotational constants (GHz): 0.438, 0.214, 0.158